## Computed conformers (isolated molecules, atoms numbered as in the SMILES, hydrogens last, ±0.1 kcal/mol)

### O=Cc1cccc(C(=O)CCc2ccccc2)c1

conformer	shape	ΔE (kcal/mol)
1	O1-C2-C3-C4 1°; C6-C7-C8-O9 14°; C7-C8-C10-C11 -104°; C8-C10-C11-C12 69°; C10-C11-C12-C13 84°	0.00
2	O1-C2-C3-C4 -1°; C6-C7-C8-O9 -8°; C7-C8-C10-C11 99°; C8-C10-C11-C12 -68°; C10-C11-C12-C13 -85°	0.01
3	O1-C2-C3-C4 0°; C6-C7-C8-O9 180°; C7-C8-C10-C11 180°; C8-C10-C11-C12 -180°; C10-C11-C12-C13 89°	0.79
4	O1-C2-C3-C4 -180°; C6-C7-C8-O9 1°; C7-C8-C10-C11 -178°; C8-C10-C11-C12 -179°; C10-C11-C12-C13 -80°	0.81

### COC(=O)/C=N/Cc1ccco1

conformer	shape	ΔE (kcal/mol)
1	C1-O2-C3-O4 0°; O2-C3-C5-N6 2°; C5-N6-C7-C8 1°; N6-C7-C8-C9 -98°	0.00
2	C1-O2-C3-O4 0°; O2-C3-C5-N6 0°; C5-N6-C7-C8 112°; N6-C7-C8-C9 110°	0.44
3	C1-O2-C3-O4 0°; O2-C3-C5-N6 -2°; C5-N6-C7-C8 -127°; N6-C7-C8-C9 -2°	0.77
4	C1-O2-C3-O4 0°; O2-C3-C5-N6 0°; C5-N6-C7-C8 -179°; N6-C7-C8-C9 0°	1.99